# Bond dissociation enthalpies (computed, isolated molecules, 298.15 K, ±0.6 kcal/mol)

## FC(F)(F)c1c[nH]c(Cl)n1

{"bond": "C-F", "radicals_formed": "[F] + F[C](F)c1c[nH]c(Cl)n1", "bond_dissociation_enthalpy_kcal_per_mol": 121.5}
{"bond": "C-C", "radicals_formed": "F[C](F)F + Clc1n[c]c[nH]1", "bond_dissociation_enthalpy_kcal_per_mol": 115.2}
{"bond": "C-Cl", "radicals_formed": "FC(F)(F)c1c[nH][c]n1 + [Cl]", "bond_dissociation_enthalpy_kcal_per_mol": 99.1}
{"bond": "C-H", "radicals_formed": "FC(F)(F)c1[c][nH]c(Cl)n1 + [H]", "bond_dissociation_enthalpy_kcal_per_mol": 122.1}
{"bond": "N-H", "radicals_formed": "FC(F)(F)C1=C[N]C(Cl)=N1 + [H]", "bond_dissociation_enthalpy_kcal_per_mol": 96.3}

## CC(=CP(C)C)B(O)O

{"bond": "C-C", "radicals_formed": "[CH3] + CP(C)C=[C]B(O)O", "bond_dissociation_enthalpy_kcal_per_mol": 93.4}
{"bond": "C-P", "radicals_formed": "[CH]=C(C)B(O)O + C[P]C", "bond_dissociation_enthalpy_kcal_per_mol": 84.9}
{"bond": "C-P", "radicals_formed": "C[P]C=C(C)B(O)O + [CH3]", "bond_dissociation_enthalpy_kcal_per_mol": 71.1}
{"bond": "C-B", "radicals_formed": "C[C]=CP(C)C + O[B]O", "bond_dissociation_enthalpy_kcal_per_mol": 112.4}
{"bond": "B-O", "radicals_formed": "CC([B]O)=CP(C)C + [OH]", "bond_dissociation_enthalpy_kcal_per_mol": 151.3}
{"bond": "C-H", "radicals_formed": "[CH2]C(=CP(C)C)B(O)O + [H]", "bond_dissociation_enthalpy_kcal_per_mol": 87.6}
{"bond": "C-H", "radicals_formed": "CC(=[C]P(C)C)B(O)O + [H]", "bond_dissociation_enthalpy_kcal_per_mol": 99.9}
{"bond": "C-H", "radicals_formed": "[CH2]P(C)C=C(C)B(O)O + [H]", "bond_dissociation_enthalpy_kcal_per_mol": 98.2}
{"bond": "O-H", "radicals_formed": "CC(=CP(C)C)B([O])O + [H]", "bond_dissociation_enthalpy_kcal_per_mol": 116.5}

## N#CCC(O)C=Cc1cccs1

{"bond": "C-C", "radicals_formed": "[C]#N + [CH2]C(O)C=Cc1cccs1", "bond_dissociation_enthalpy_kcal_per_mol": 121.7}
{"bond": "C-C", "radicals_formed": "[CH2]C#N + O[CH]C=Cc1cccs1", "bond_dissociation_enthalpy_kcal_per_mol": 60.3}
{"bond": "C-O", "radicals_formed": "N#CC[CH]C=Cc1cccs1 + [OH]", "bond_dissociation_enthalpy_kcal_per_mol": 77.3}
{"bond": "C-C", "radicals_formed": "N#CC[CH]O + [CH]=Cc1cccs1", "bond_dissociation_enthalpy_kcal_per_mol": 99.6}
{"bond": "C-C", "radicals_formed": "[CH]=CC(O)CC#N + [c]1cccs1", "bond_dissociation_enthalpy_kcal_per_mol": 123.5}
{"bond": "C-H", "radicals_formed": "N#C[CH]C(O)C=Cc1cccs1 + [H]", "bond_dissociation_enthalpy_kcal_per_mol": 94.5}
{"bond": "C-H", "radicals_formed": "N#CC[C](O)C=Cc1cccs1 + [H]", "bond_dissociation_enthalpy_kcal_per_mol": 76.4}
{"bond": "O-H", "radicals_formed": "N#CCC([O])C=Cc1cccs1 + [H]", "bond_dissociation_enthalpy_kcal_per_mol": 107.6}
{"bond": "C-H", "radicals_formed": "N#CCC(O)[C]=Cc1cccs1 + [H]", "bond_dissociation_enthalpy_kcal_per_mol": 110.9}
{"bond": "C-H", "radicals_formed": "N#CCC(O)C=[C]c1cccs1 + [H]", "bond_dissociation_enthalpy_kcal_per_mol": 102.1}
{"bond": "C-H", "radicals_formed": "N#CCC(O)C=Cc1[c]ccs1 + [H]", "bond_dissociation_enthalpy_kcal_per_mol": 115.8}
{"bond": "C-H", "radicals_formed": "N#CCC(O)C=Cc1c[c]cs1 + [H]", "bond_dissociation_enthalpy_kcal_per_mol": 115.8}
{"bond": "C-H", "radicals_formed": "N#CCC(O)C=Cc1cc[c]s1 + [H]", "bond_dissociation_enthalpy_kcal_per_mol": 117.7}

## CCC(=O)c1cccc(C(C)=O)c1

{"bond": "C-C", "radicals_formed": "[CH3] + [CH2]C(=O)c1cccc(C(C)=O)c1", "bond_dissociation_enthalpy_kcal_per_mol": 84.8}
{"bond": "C-C", "radicals_formed": "[CH2]C + CC(=O)c1cccc([C]=O)c1", "bond_dissociation_enthalpy_kcal_per_mol": 84.6}
{"bond": "C-C", "radicals_formed": "CC[C]=O + CC(=O)c1c[c]ccc1", "bond_dissociation_enthalpy_kcal_per_mol": 98.1}
{"bond": "C-C", "radicals_formed": "CCC(=O)c1c[c]ccc1 + C[C]=O", "bond_dissociation_enthalpy_kcal_per_mol": 97.9}
{"bond": "C-C", "radicals_formed": "CCC(=O)c1cccc([C]=O)c1 + [CH3]", "bond_dissociation_enthalpy_kcal_per_mol": 85.4}
{"bond": "C-H", "radicals_formed": "[CH2]CC(=O)c1cccc(C(C)=O)c1 + [H]", "bond_dissociation_enthalpy_kcal_per_mol": 101.8}
{"bond": "C-H", "radicals_formed": "C[CH]C(=O)c1cccc(C(C)=O)c1 + [H]", "bond_dissociation_enthalpy_kcal_per_mol": 91.3}
{"bond": "C-H", "radicals_formed": "CCC(=O)c1[c]ccc(C(C)=O)c1 + [H]", "bond_dissociation_enthalpy_kcal_per_mol": 111.9}
{"bond": "C-H", "radicals_formed": "CCC(=O)c1c[c]cc(C(C)=O)c1 + [H]", "bond_dissociation_enthalpy_kcal_per_mol": 112.9}
{"bond": "C-H", "radicals_formed": "CCC(=O)c1cc[c]c(C(C)=O)c1 + [H]", "bond_dissociation_enthalpy_kcal_per_mol": 112.0}
{"bond": "C-H", "radicals_formed": "[CH2]C(=O)c1cccc(C(=O)CC)c1 + [H]", "bond_dissociation_enthalpy_kcal_per_mol": 96.5}
{"bond": "C-H", "radicals_formed": "CCC(=O)c1[c]c(C(C)=O)ccc1 + [H]", "bond_dissociation_enthalpy_kcal_per_mol": 111.2}

## CS(=O)(=O)c1ccc(C(N)=O)c(NS(=O)(=O)c2ccsc2NN)c1

{"bond": "C-S", "radicals_formed": "[CH3] + NNc1sccc1S(=O)(=O)Nc1cc([S](=O)=O)ccc1C(N)=O", "bond_dissociation_enthalpy_kcal_per_mol": 74.0}
{"bond": "C-S", "radicals_formed": "C[S](=O)=O + NNc1sccc1S(=O)(=O)Nc1c[c]ccc1C(N)=O", "bond_dissociation_enthalpy_kcal_per_mol": 84.9}
{"bond": "C-C", "radicals_formed": "CS(=O)(=O)c1cc[c]c(NS(=O)(=O)c2ccsc2NN)c1 + N[C]=O", "bond_dissociation_enthalpy_kcal_per_mol": 103.9}
{"bond": "C-N", "radicals_formed": "CS(=O)(=O)c1ccc([C]=O)c(NS(=O)(=O)c2ccsc2NN)c1 + [NH2]", "bond_dissociation_enthalpy_kcal_per_mol": 99.8}
{"bond": "C-N", "radicals_formed": "CS(=O)(=O)c1c[c]c(C(N)=O)cc1 + [NH]S(=O)(=O)c1ccsc1NN", "bond_dissociation_enthalpy_kcal_per_mol": 109.0}
{"bond": "N-S", "radicals_formed": "CS(=O)(=O)c1ccc(C(N)=O)c([NH])c1 + NNc1sccc1[S](=O)=O", "bond_dissociation_enthalpy_kcal_per_mol": 67.6}
{"bond": "C-S", "radicals_formed": "CS(=O)(=O)c1ccc(C(N)=O)c(N[S](=O)=O)c1 + NNc1[c]ccs1", "bond_dissociation_enthalpy_kcal_per_mol": 100.2}
{"bond": "C-N", "radicals_formed": "CS(=O)(=O)c1ccc(C(N)=O)c(NS(=O)(=O)c2[c]scc2)c1 + [NH]N", "bond_dissociation_enthalpy_kcal_per_mol": 97.7}
{"bond": "N-N", "radicals_formed": "CS(=O)(=O)c1ccc(C(N)=O)c(NS(=O)(=O)c2ccsc2[NH])c1 + [NH2]", "bond_dissociation_enthalpy_kcal_per_mol": 54.9}
{"bond": "C-H", "radicals_formed": "[CH2]S(=O)(=O)c1ccc(C(N)=O)c(NS(=O)(=O)c2ccsc2NN)c1 + [H]", "bond_dissociation_enthalpy_kcal_per_mol": 104.3}
{"bond": "C-H", "radicals_formed": "CS(=O)(=O)c1[c]cc(C(N)=O)c(NS(=O)(=O)c2ccsc2NN)c1 + [H]", "bond_dissociation_enthalpy_kcal_per_mol": 115.7}
{"bond": "C-H", "radicals_formed": "CS(=O)(=O)c1c[c]c(C(N)=O)c(NS(=O)(=O)c2ccsc2NN)c1 + [H]", "bond_dissociation_enthalpy_kcal_per_mol": 110.6}
{"bond": "N-H", "radicals_formed": "CS(=O)(=O)c1ccc(C([NH])=O)c(NS(=O)(=O)c2ccsc2NN)c1 + [H]", "bond_dissociation_enthalpy_kcal_per_mol": 111.6}
{"bond": "N-H", "radicals_formed": "CS(=O)(=O)c1ccc(C(N)=O)c([N]S(=O)(=O)c2ccsc2NN)c1 + [H]", "bond_dissociation_enthalpy_kcal_per_mol": 96.1}
{"bond": "C-H", "radicals_formed": "CS(=O)(=O)c1ccc(C(N)=O)c(NS(=O)(=O)c2[c]csc2NN)c1 + [H]", "bond_dissociation_enthalpy_kcal_per_mol": 116.3}
{"bond": "C-H", "radicals_formed": "CS(=O)(=O)c1ccc(C(N)=O)c(NS(=O)(=O)c2c[c]sc2NN)c1 + [H]", "bond_dissociation_enthalpy_kcal_per_mol": 117.9}
{"bond": "N-H", "radicals_formed": "CS(=O)(=O)c1ccc(C(N)=O)c(NS(=O)(=O)c2ccsc2[N]N)c1 + [H]", "bond_dissociation_enthalpy_kcal_per_mol": 81.4}
{"bond": "N-H", "radicals_formed": "CS(=O)(=O)c1ccc(C(N)=O)c(NS(=O)(=O)c2ccsc2N[NH])c1 + [H]", "bond_dissociation_enthalpy_kcal_per_mol": 81.3}
{"bond": "C-H", "radicals_formed": "CS(=O)(=O)c1[c]c(NS(=O)(=O)c2ccsc2NN)c(C(N)=O)cc1 + [H]", "bond_dissociation_enthalpy_kcal_per_mol": 113.4}

## C#Cc1oc(-c2ccccc2)cc1OC(C)=O

{"bond": "C-C", "radicals_formed": "[C]#C + CC(=O)Oc1[c]oc(-c2ccccc2)c1", "bond_dissociation_enthalpy_kcal_per_mol": 147.1}
{"bond": "C-C", "radicals_formed": "C#Cc1o[c]cc1OC(C)=O + [c]1ccccc1", "bond_dissociation_enthalpy_kcal_per_mol": 128.2}
{"bond": "C-O", "radicals_formed": "C#Cc1[c]cc(-c2ccccc2)o1 + CC([O])=O", "bond_dissociation_enthalpy_kcal_per_mol": 104.1}
{"bond": "C-O", "radicals_formed": "C#Cc1oc(-c2ccccc2)cc1[O] + C[C]=O", "bond_dissociation_enthalpy_kcal_per_mol": 67.6}
{"bond": "C-C", "radicals_formed": "C#Cc1oc(-c2ccccc2)cc1O[C]=O + [CH3]", "bond_dissociation_enthalpy_kcal_per_mol": 94.5}
{"bond": "C-H", "radicals_formed": "[C]#Cc1oc(-c2ccccc2)cc1OC(C)=O + [H]", "bond_dissociation_enthalpy_kcal_per_mol": 119.2}
{"bond": "C-H", "radicals_formed": "C#Cc1oc(-c2[c]cccc2)cc1OC(C)=O + [H]", "bond_dissociation_enthalpy_kcal_per_mol": 113.0}
{"bond": "C-H", "radicals_formed": "C#Cc1oc(-c2c[c]ccc2)cc1OC(C)=O + [H]", "bond_dissociation_enthalpy_kcal_per_mol": 112.8}
{"bond": "C-H", "radicals_formed": "C#Cc1oc(-c2cc[c]cc2)cc1OC(C)=O + [H]", "bond_dissociation_enthalpy_kcal_per_mol": 113.1}
{"bond": "C-H", "radicals_formed": "C#Cc1oc(-c2ccccc2)[c]c1OC(C)=O + [H]", "bond_dissociation_enthalpy_kcal_per_mol": 119.8}
{"bond": "C-H", "radicals_formed": "C#Cc1oc(-c2ccccc2)cc1OC([CH2])=O + [H]", "bond_dissociation_enthalpy_kcal_per_mol": 98.1}